**Conformers (calculated, gas phase, atoms numbered as in the SMILES, hydrogens last, from a machine-learned potential, ±0.4 kJ/mol)**

C=CCOC(=O)[C@H](N)S(C)(=O)=O

conformer: shape, relative energy (kJ/mol)
- 1: C1-C2-C3-O4 0°; C2-C3-O4-C5 -91°; C3-O4-C5-O6 1°; O4-C5-C7-N8 18°; C5-C7-N8-H19 -173°, 0.00
- 2: C1-C2-C3-O4 -122°; C2-C3-O4-C5 -174°; C3-O4-C5-O6 -2°; O4-C5-C7-N8 20°; C5-C7-N8-H19 -170°, 2.47
- 3: C1-C2-C3-O4 124°; C2-C3-O4-C5 177°; C3-O4-C5-O6 4°; O4-C5-C7-N8 -138°; C5-C7-N8-H19 -45°, 3.61
- 4: C1-C2-C3-O4 4°; C2-C3-O4-C5 180°; C3-O4-C5-O6 4°; O4-C5-C7-N8 -166°; C5-C7-N8-H19 -162°, 4.14
- 5: C1-C2-C3-O4 -123°; C2-C3-O4-C5 -176°; C3-O4-C5-O6 2°; O4-C5-C7-N8 -137°; C5-C7-N8-H19 -169°, 4.66

CC(=O)[C@H](N)C(=O)OCC(F)(F)F

- 1: C1-C2-C4-N5 -69°; C2-C4-N5-H18 165°; C2-C4-C6-O7 106°; C4-C6-O8-C9 176°; C6-O8-C9-C10 109°, 0.00
- 2: C1-C2-C4-N5 173°; C2-C4-N5-H18 51°; C2-C4-C6-O7 -95°; C4-C6-O8-C9 -177°; C6-O8-C9-C10 103°, 1.55
- 3: C1-C2-C4-N5 -154°; C2-C4-N5-H18 -155°; C2-C4-C6-O7 -70°; C4-C6-O8-C9 -180°; C6-O8-C9-C10 -174°, 1.92
- 4: C1-C2-C4-N5 -153°; C2-C4-N5-H18 -37°; C2-C4-C6-O7 -72°; C4-C6-O8-C9 178°; C6-O8-C9-C10 -105°, 2.05
- 5: C1-C2-C4-N5 172°; C2-C4-N5-H18 43°; C2-C4-C6-O7 -90°; C4-C6-O8-C9 -180°; C6-O8-C9-C10 179°, 3.76

CC(=O)[C@H](N)C(=O)OCC1CC1

- 1: C1-C2-C4-N5 -146°; C2-C4-N5-H17 -32°; C2-C4-C6-O7 122°; C4-C6-O8-C9 177°; C6-O8-C9-C10 -93°, 0.00
- 2: C1-C2-C4-N5 179°; C2-C4-N5-H17 15°; C2-C4-C6-O7 100°; C4-C6-O8-C9 177°; C6-O8-C9-C10 -175°; hydrogen bond N5-H···O3 2.19 Å; hydrogen bond N5-H···O7 2.24 Å, 0.70
- 3: C1-C2-C4-N5 -145°; C2-C4-N5-H17 -150°; C2-C4-C6-O7 127°; C4-C6-O8-C9 -177°; C6-O8-C9-C10 78°, 0.87
- 4: C1-C2-C4-N5 -149°; C2-C4-N5-H17 -31°; C2-C4-C6-O7 116°; C4-C6-O8-C9 177°; C6-O8-C9-C10 -129°, 3.07
- 5: C1-C2-C4-N5 175°; C2-C4-N5-H17 -79°; C2-C4-C6-O7 -88°; C4-C6-O8-C9 -179°; C6-O8-C9-C10 -176°, 5.01

CC(=O)[C@H](N)C(=O)OCCN

- 1: C1-C2-C4-N5 -63°; C2-C4-N5-H16 162°; C2-C4-C6-O7 104°; C4-C6-O8-C9 175°; C6-O8-C9-C10 -100°; hydrogen bond N11-H···O3 2.24 Å, 0.00
- 2: C1-C2-C4-N5 -68°; C2-C4-N5-H16 -76°; C2-C4-C6-O7 -91°; C4-C6-O8-C9 -172°; C6-O8-C9-C10 78°, 5.80
- 3: C1-C2-C4-N5 -154°; C2-C4-N5-H16 -35°; C2-C4-C6-O7 -75°; C4-C6-O8-C9 -177°; C6-O8-C9-C10 174°, 6.15
- 4: C1-C2-C4-N5 174°; C2-C4-N5-H16 -75°; C2-C4-C6-O7 -93°; C4-C6-O8-C9 -176°; C6-O8-C9-C10 84°, 8.57

CC(=O)[C@H](N)C(=O)OCN(C)C

- 1: C1-C2-C4-N5 -147°; C2-C4-N5-H17 -31°; C2-C4-C6-O7 123°; C4-C6-O8-C9 -180°; C6-O8-C9-N10 -179°, 0.00
- 2: C1-C2-C4-N5 178°; C2-C4-N5-H17 16°; C2-C4-C6-O7 99°; C4-C6-O8-C9 177°; C6-O8-C9-N10 179°; hydrogen bond N5-H···O3 2.20 Å; hydrogen bond N5-H···O7 2.24 Å, 0.17
- 3: C1-C2-C4-N5 -177°; C2-C4-N5-H17 -91°; C2-C4-C6-O7 -78°; C4-C6-O8-C9 -176°; C6-O8-C9-N10 102°, 2.61
- 4: C1-C2-C4-N5 -155°; C2-C4-N5-H17 -33°; C2-C4-C6-O7 -73°; C4-C6-O8-C9 -177°; C6-O8-C9-N10 178°, 2.64
- 5: C1-C2-C4-N5 51°; C2-C4-N5-H17 95°; C2-C4-C6-O7 137°; C4-C6-O8-C9 180°; C6-O8-C9-N10 -177°, 3.34

CC(=O)[C@H](N)C(=O)OCS

- 1: C1-C2-C4-N5 -71°; C2-C4-N5-H15 -79°; C2-C4-C6-O7 106°; C4-C6-O8-C9 176°; C6-O8-C9-S10 79°, 0.00
- 2: C1-C2-C4-N5 64°; C2-C4-N5-H15 92°; C2-C4-C6-O7 131°; C4-C6-O8-C9 178°; C6-O8-C9-S10 -77°, 1.10
- 3: C1-C2-C4-N5 -158°; C2-C4-N5-H15 -33°; C2-C4-C6-O7 -80°; C4-C6-O8-C9 -173°; C6-O8-C9-S10 77°, 4.00
- 4: C1-C2-C4-N5 -69°; C2-C4-N5-H15 165°; C2-C4-C6-O7 105°; C4-C6-O8-C9 172°; C6-O8-C9-S10 -180°, 8.27
- 5: C1-C2-C4-N5 179°; C2-C4-N5-H15 44°; C2-C4-C6-O7 -86°; C4-C6-O8-C9 -180°; C6-O8-C9-S10 178°, 11.33